# Calculated geometry and vibrations (isolated molecules, Å, at the energy minimum)

## CC(C)[C@@H](CCl)C(=O)O, C6H11ClO2

Frequencies (harmonic, cm-1): 49, 66, 84, 145, 163, 220, 238, 264, 302, 356, 412, 427, 486, 622, 644, 753, 769, 822, 882, 936, 948, 978, 1022, 1084, 1138, 1156, 1171, 1201, 1225, 1271, 1305, 1344, 1362, 1378, 1411, 1428, 1434, 1482, 1492, 1504, 1512, 1522, 1814, 3033, 3034, 3041, 3080, 3103, 3107, 3113, 3119, 3123, 3177, 3757
Zero-point energy: 4.557 eV
Entropy at 298.15 K (vibrations below 60 cm^-1 counted as 60): 425.3 J/(mol K)
Rotational constants (GHz): 1.680, 1.032, 0.744

20
CC(C)[C@@H](CCl)C(=O)O
C 1.1531 -0.9531 -1.4169
C 0.3495 -0.7647 -0.1350
C 1.2505 -0.9748 1.0775
C -0.3157 0.6243 -0.0800
C -1.2842 0.8271 -1.2314
Cl -2.0278 2.4512 -1.1666
C -1.0865 0.7484 1.2147
O -2.0614 0.0969 1.4858
O -0.5523 1.6506 2.0559
H 1.6675 -1.9130 -1.3939
H 0.5307 -0.9379 -2.3095
H 1.9097 -0.1724 -1.5147
H -0.4531 -1.5063 -0.1030
H 0.6981 -0.9077 2.0139
H 1.7155 -1.9591 1.0351
H 2.0446 -0.2266 1.0992
H 0.4529 1.3977 -0.1063
H -2.0951 0.1062 -1.1781
H -0.7832 0.7597 -2.1897
H -1.1129 1.6535 2.8431

## CC(C)C[C@@H](C(=O)O)c1ccc(C(F)(F)F)cc1, C13H15F3O2

Frequencies (harmonic, cm-1): 8, 30, 36, 38, 57, 82, 106, 122, 144, 204, 223, 236, 257, 279, 288, 336, 359, 403, 410, 413, 417, 426, 507, 541, 582, 588, 615, 640, 642, 662, 734, 753, 793, 819, 839, 856, 861, 920, 932, 951, 973, 980, 985, 996, 1038, 1060, 1092, 1122, 1142, 1158, 1172, 1178, 1206, 1206, 1207, 1222, 1248, 1280, 1318, 1334, 1341, 1359, 1365, 1379, 1392, 1408, 1415, 1424, 1453, 1486, 1495, 1502, 1512, 1518, 1557, 1630, 1667, 1811, 3022, 3026, 3027, 3034, 3081, 3096, 3099, 3104, 3112, 3114, 3183, 3188, 3208, 3214, 3764
Zero-point energy: 7.130 eV
Entropy at 298.15 K (vibrations below 60 cm^-1 counted as 60): 569.4 J/(mol K)
Rotational constants (GHz): 0.620, 0.217, 0.188

33
CC(C)C[C@@H](C(=O)O)c1ccc(C(F)(F)F)cc1
C 2.0896 -0.5250 -2.8851
C 1.1337 0.1848 -1.9341
C 1.0062 1.6557 -2.3129
C -0.2151 -0.5300 -1.9432
C -1.2374 0.0343 -0.9530
C -2.5200 -0.7656 -1.0175
O -2.5962 -1.9466 -1.2341
O -3.5998 0.0002 -0.7665
C -0.7307 0.0061 0.4749
C -0.4117 -1.2081 1.0868
C 0.0773 -1.2351 2.3838
C 0.2541 -0.0433 3.0815
C 0.7408 -0.0888 4.4986
F 1.2684 1.0757 4.8887
F -0.2540 -0.3719 5.3532
F 1.6762 -1.0298 4.6733
C -0.0661 1.1699 2.4883
C -0.5585 1.1885 1.1879
H 1.7141 -0.4788 -3.9093
H 3.0750 -0.0600 -2.8696
H 2.2055 -1.5753 -2.6181
H 1.5473 0.1228 -0.9231
H 1.9870 2.1287 -2.3537
H 0.5452 1.7566 -3.2979
H 0.4023 2.2157 -1.5993
H -0.6402 -0.4789 -2.9501
H -0.0733 -1.5891 -1.7235
H -1.4872 1.0641 -1.2044
H -4.3626 -0.5922 -0.7782
H -0.5568 -2.1342 0.5469
H 0.3252 -2.1765 2.8526
H 0.0710 2.0924 3.0326
H -0.8092 2.1335 0.7247

## CC(C)C[C@@H](C(=O)O)c1ccc(N)cc1, C12H17NO2

Frequencies (harmonic, cm-1): 35, 37, 46, 58, 93, 118, 156, 180, 231, 251, 267, 277, 296, 330, 368, 398, 412, 416, 423, 462, 518, 581, 609, 635, 644, 662, 715, 739, 804, 831, 836, 843, 851, 920, 932, 940, 962, 974, 977, 984, 1033, 1063, 1091, 1136, 1146, 1158, 1172, 1201, 1206, 1224, 1248, 1279, 1306, 1316, 1332, 1354, 1367, 1380, 1391, 1406, 1416, 1422, 1474, 1486, 1495, 1502, 1511, 1518, 1557, 1634, 1657, 1675, 1808, 3020, 3024, 3026, 3035, 3078, 3093, 3096, 3102, 3110, 3112, 3167, 3170, 3183, 3187, 3566, 3668, 3766
Zero-point energy: 7.450 eV
Entropy at 298.15 K (vibrations below 60 cm^-1 counted as 60): 521.7 J/(mol K)
Rotational constants (GHz): 0.704, 0.422, 0.326

32
CC(C)C[C@@H](C(=O)O)c1ccc(N)cc1
C -0.0815 2.1900 1.8849
C -1.0662 1.6533 0.8527
C -2.3072 2.5357 0.7958
C -1.4770 0.2128 1.1458
C -0.3155 -0.7832 1.1528
C -0.8293 -2.1801 1.4130
O -1.8896 -2.6185 1.0479
O 0.0664 -2.9271 2.0915
C 0.4549 -0.7953 -0.1517
C 1.8090 -0.4770 -0.1861
C 2.5163 -0.4633 -1.3814
C 1.8788 -0.7767 -2.5815
N 2.5673 -0.7066 -3.7951
C 0.5207 -1.1032 -2.5522
C -0.1772 -1.1134 -1.3542
H 0.8630 1.6469 1.8710
H 0.1405 3.2402 1.6959
H -0.5025 2.1126 2.8902
H -0.5826 1.6748 -0.1280
H -2.8136 2.5466 1.7632
H -3.0158 2.1726 0.0513
H -2.0462 3.5634 0.5439
H -1.9792 0.1753 2.1179
H -2.2101 -0.1176 0.4083
H 0.3835 -0.5467 1.9542
H -0.3198 -3.8091 2.1645
H 2.3232 -0.2361 0.7358
H 3.5674 -0.2048 -1.3847
H 3.5598 -0.8511 -3.7141
H 2.1756 -1.2803 -4.5232
H 0.0118 -1.3497 -3.4753
H -1.2251 -1.3844 -1.3531

## CC(C)C[C@@H](C(=O)O)c1ccc([N+](=O)[O-])cc1, C12H15NO4

Frequencies (harmonic, cm-1): 27, 30, 37, 47, 60, 75, 107, 143, 174, 216, 229, 241, 275, 298, 327, 352, 380, 417, 419, 439, 496, 528, 538, 603, 630, 659, 676, 706, 754, 768, 823, 840, 852, 863, 878, 896, 932, 953, 974, 984, 986, 1002, 1036, 1075, 1119, 1134, 1136, 1158, 1179, 1201, 1205, 1223, 1259, 1273, 1310, 1333, 1345, 1359, 1377, 1386, 1399, 1409, 1417, 1425, 1455, 1478, 1495, 1502, 1512, 1520, 1533, 1585, 1647, 1655, 1810, 3022, 3027, 3028, 3036, 3084, 3098, 3102, 3105, 3113, 3116, 3188, 3198, 3234, 3235, 3759
Zero-point energy: 7.063 eV
Entropy at 298.15 K (vibrations below 60 cm^-1 counted as 60): 551.8 J/(mol K)
Rotational constants (GHz): 0.951, 0.208, 0.200

32
CC(C)C[C@@H](C(=O)O)c1ccc([N+](=O)[O-])cc1
C -2.1520 -1.0418 2.5124
C -2.3420 -1.1307 1.0022
C -3.7590 -0.7222 0.6194
C -1.3415 -0.2597 0.2445
C 0.1246 -0.6612 0.4305
C 0.3558 -2.0595 -0.1008
O -0.1069 -2.4979 -1.1215
O 1.1746 -2.7729 0.6948
C 1.0509 0.2976 -0.2880
C 1.0189 0.4101 -1.6802
C 1.8413 1.3150 -2.3348
C 2.6960 2.1023 -1.5780
N 3.5729 3.0594 -2.2636
O 4.3391 3.7184 -1.5759
O 3.4843 3.1384 -3.4798
C 2.7562 2.0130 -0.1976
C 1.9252 1.1020 0.4414
H -1.1789 -1.4141 2.8315
H -2.9113 -1.6284 3.0289
H -2.2458 -0.0065 2.8473
H -2.1943 -2.1695 0.6913
H -3.9470 0.3152 0.9036
H -4.4963 -1.3456 1.1243
H -3.9172 -0.8112 -0.4549
H -1.5697 -0.2921 -0.8220
H -1.4505 0.7797 0.5670
H 0.3900 -0.6585 1.4862
H 1.2968 -3.6295 0.2642
H 0.3559 -0.2234 -2.2526
H 1.8314 1.4164 -3.4083
H 3.4396 2.6424 0.3498
H 1.9590 1.0146 1.5188

## CC(C)C[C@@H](C(=O)O)c1ccccc1, C12H16O2

Frequencies (harmonic, cm-1): 35, 37, 52, 62, 101, 122, 186, 220, 233, 254, 294, 307, 349, 411, 413, 420, 488, 501, 590, 625, 627, 656, 711, 743, 764, 820, 840, 861, 920, 924, 931, 958, 975, 984, 990, 1007, 1018, 1048, 1065, 1096, 1140, 1158, 1171, 1175, 1202, 1206, 1220, 1248, 1279, 1315, 1332, 1347, 1370, 1382, 1392, 1407, 1416, 1423, 1486, 1490, 1495, 1502, 1512, 1518, 1532, 1633, 1651, 1809, 3021, 3025, 3026, 3035, 3079, 3094, 3098, 3103, 3111, 3113, 3172, 3178, 3188, 3197, 3208, 3767
Zero-point energy: 6.996 eV
Entropy at 298.15 K (vibrations below 60 cm^-1 counted as 60): 495.8 J/(mol K)
Rotational constants (GHz): 0.731, 0.575, 0.417

30
CC(C)C[C@@H](C(=O)O)c1ccccc1
C -1.1329 2.3648 -0.5684
C -1.5563 0.9007 -0.5877
C -3.0256 0.7789 -0.9727
C -1.3239 0.2185 0.7578
C 0.1404 0.1822 1.2011
C 0.2662 -0.5375 2.5245
O -0.4236 -1.4523 2.8935
O 1.2873 -0.0561 3.2624
C 1.0356 -0.5131 0.1938
C 2.0704 0.1795 -0.4286
C 2.8774 -0.4490 -1.3721
C 2.6571 -1.7814 -1.6982
C 1.6294 -2.4826 -1.0747
C 0.8233 -1.8532 -0.1344
H -1.6662 2.9057 0.2164
H -0.0639 2.4816 -0.3928
H -1.3630 2.8444 -1.5196
H -0.9590 0.3791 -1.3412
H -3.6562 1.2871 -0.2404
H -3.2148 1.2303 -1.9465
H -3.3369 -0.2647 -1.0153
H -1.6974 -0.8058 0.7214
H -1.9098 0.7330 1.5259
H 0.5201 1.1926 1.3489
H 1.3250 -0.6015 4.0585
H 2.2477 1.2159 -0.1713
H 3.6767 0.1015 -1.8483
H 3.2832 -2.2724 -2.4297
H 1.4580 -3.5215 -1.3189
H 0.0318 -2.4045 0.3566